Tautomeric equilibria (computed, gas phase, 298.15 K, from a machine-learned potential, ±0.5 kcal/mol)

tautomer A: tautomer B, ΔH (A to B) (kcal/mol), ΔG (A to B) (kcal/mol), B at equilibrium (%)
O=[N+]([O-])c1cc(-c2ccccc2)n[nH]1: O=[N+]([O-])C1C=C(c2ccccc2)N=N1, 29.3, 28.9, <1
O=[N+]([O-])c1cc(-c2ccccc2)n[nH]1: [O-][N+](O)=C1C=C(c2ccccc2)N=N1, 23.9, 24.1, <1
O=[N+]([O-])c1cc(-c2ccccc2)n[nH]1: O=[N+]([O-])c1cc(-c2ccccc2)[nH]n1, 0.4, 0.2, 42
O=[N+]([O-])c1cc(Br)n[nH]1: [O-][N+](O)=C1C=C(Br)N=N1, 24.2, 24.4, <1
O=[N+]([O-])c1cc(Br)n[nH]1: O=[N+]([O-])c1cc(Br)[nH]n1, 0.6, 0.4, 33
O=[N+]([O-])c1cc(Br)n[nH]1: O=[N+]([O-])C1C=C(Br)N=N1, 30.3, 29.7, <1
O=[N+]([O-])c1cc(C2CC2)[nH]n1: O=[N+]([O-])c1cc(C2CC2)n[nH]1, -0.6, -0.3, 63
O=[N+]([O-])c1cc(C2CC2)[nH]n1: [O-][N+](O)=C1C=C(C2CC2)N=N1, 24.3, 24.7, <1
O=[N+]([O-])c1cc(C2CC2)[nH]n1: O=[N+]([O-])C1C=C(C2CC2)N=N1, 29.0, 28.6, <1